Bonds broken and formed, computed (gas phase, 298.15 K, bond dissociation enthalpies in kcal/mol, from a machine-learned potential, ±0.6 kcal/mol)

C#Cc1c[nH]c2cc(C(C)C)ccc12 + OO -> CC(C)O + C#Cc1c[nH]c2cc(O)ccc12; broken C-C in C#Cc1c[nH]c2cc(C(C)C)ccc12 100.9, O-O in OO 50.1; formed C-O in CC(C)O 95.4, C-O in C#Cc1c[nH]c2cc(O)ccc12 111.1; ΔH 151.0 - 206.5 = -55.5 kcal/mol